Geometry and vibrations of N[C@H](C(=O)Nc1cnc(NO)c(F)c1)C(F)(F)F, C8H8F4N4O2, computed (isolated molecules, Å, at the energy minimum)

Frequencies (harmonic, cm-1): 22, 30, 48, 72, 77, 107, 143, 181, 190, 226, 235, 252, 300, 304, 319, 335, 367, 382, 436, 478, 479, 496, 525, 551, 588, 592, 615, 631, 683, 721, 751, 753, 798, 824, 844, 906, 910, 932, 937, 979, 1018, 1046, 1125, 1156, 1176, 1207, 1228, 1242, 1253, 1278, 1296, 1312, 1334, 1368, 1388, 1415, 1466, 1483, 1525, 1575, 1640, 1665, 1672, 1766, 3082, 3162, 3251, 3507, 3528, 3556, 3601, 3827
Zero-point energy: 113.2 kcal/mol
Entropy at 298.15 K (vibrations below 60 cm^-1 counted as 60): 544.9 J/(mol K)
Rotational constants (GHz): 1.233, 0.157, 0.145

26
N[C@H](C(=O)Nc1cnc(NO)c(F)c1)C(F)(F)F C8H8F4N4O2
F -4.4057 -1.4558 -0.4101
F -4.1312 0.4379 0.5954
C -4.0064 -0.8883 0.7160
C 0.8504 0.2783 -1.3684
O -1.8213 -0.7200 -1.0986
F 2.1955 0.8966 -3.1791
N -0.3841 -0.4096 0.6550
H -2.5414 -2.3606 1.0807
C 3.1573 0.9048 -1.0241
N -2.2545 -0.8390 2.4646
C -2.5852 -1.2711 1.1193
H 1.9003 0.0200 1.8382
N 4.4109 1.2762 -1.5354
C -1.5670 -0.7561 0.0871
O 4.3132 2.4953 -2.2757
H -0.3553 -0.5128 1.6595
C 0.7768 0.0270 0.0040
H -2.7583 -1.3875 3.1468
C 1.9200 0.2197 0.7733
H 4.5096 2.2173 -3.1734
H 5.0151 1.4824 -0.7490
H -2.5213 0.1289 2.6009
F -4.8591 -1.2750 1.6805
H 0.0070 0.1260 -2.0209
C 2.0611 0.7028 -1.8630
N 3.0736 0.6625 0.2763